Bond lengths and angles, computed (gas phase, atoms numbered as in the SMILES, hydrogens last)

CC(C)(C)[C@@]1(C)c2conc2C[C@@H]1[C@@H](S)c1ccc(Cl)nc1

bond,length (Å)
C1-C2,1.531
C2-C3,1.531
C2-C4,1.532
C2-C5,1.577
C5-C6,1.531
C5-C7,1.504
C7:C8,1.352
C8:O9,1.353
O9:N10,1.404
N10:C11,1.302
C11-C12,1.491
C12-C13,1.557
C13-C14,1.547
C14-S15,1.824
C14-C16,1.514
C16:C17,1.392
C17:C18,1.386
C18:C19,1.390
C19-Cl20,1.731
C19:N21,1.319
N21:C22,1.336
C13-C5,1.590
C22:C16,1.393
C11:C7,1.412
C1-H23,1.090
C1-H24,1.090
C1-H25,1.089
C3-H26,1.091
C3-H27,1.089
C3-H28,1.090
C4-H29,1.090
C4-H30,1.090
C4-H31,1.090
C6-H32,1.089
C6-H33,1.088
C6-H34,1.086
C8-H35,1.076
C12-H36,1.089
C12-H37,1.089
C13-H38,1.090
C14-H39,1.091
S15-H40,1.338
C17-H41,1.081
C18-H42,1.079
C22-H43,1.085

angle,value (degrees)
C1-C2-C3,108.1
C1-C2-C4,107.0
C1-C2-C5,110.5
C3-C2-C4,108.2
C3-C2-C5,110.9
C4-C2-C5,111.9
C2-C5-C6,110.1
C2-C5-C7,110.9
C2-C5-C13,110.3
C6-C5-C7,111.4
C6-C5-C13,113.4
C7-C5-C13,100.3
C5-C7-C8,144.5
C5-C7-C11,112.4

CC(C)(C)[C@@]1(C)c2conc2C[C@@H]1[C@H](S)c1ccc(Cl)nc1

bond,length (Å)
C1-C2,1.532
C2-C3,1.531
C2-C4,1.532
C2-C5,1.566
C5-C6,1.535
C5-C7,1.509
C7:C8,1.353
C8:O9,1.352
O9:N10,1.403
N10:C11,1.302
C11-C12,1.488
C12-C13,1.551
C13-C14,1.552
C14-S15,1.832
C14-C16,1.508
C16:C17,1.398
C17:C18,1.382
C18:C19,1.394
C19-Cl20,1.731
C19:N21,1.316
N21:C22,1.339
C13-C5,1.585
C22:C16,1.390
C11:C7,1.412
C1-H23,1.090
C1-H24,1.090
C1-H25,1.089
C3-H26,1.091
C3-H27,1.091
C3-H28,1.091
C4-H29,1.090
C4-H30,1.088
C4-H31,1.090
C6-H32,1.089
C6-H33,1.090
C6-H34,1.088
C8-H35,1.076
C12-H36,1.088
C12-H37,1.090
C13-H38,1.092
C14-H39,1.086
S15-H40,1.339
C17-H41,1.081
C18-H42,1.079
C22-H43,1.083

angle,value (degrees)
C1-C2-C3,107.9
C1-C2-C4,107.7
C1-C2-C5,109.6
C3-C2-C4,107.4
C3-C2-C5,112.4
C4-C2-C5,111.5
C2-C5-C6,112.3
C2-C5-C7,112.2
C2-C5-C13,113.0
C6-C5-C7,108.0
C6-C5-C13,110.7
C7-C5-C13,99.8
C5-C7-C8,145.1
C5-C7-C11,112.0

CC(C)(C)[C@@]1(C)c2conc2C[C@H]1[C@@H](S)c1ccc(Cl)nc1

bond,length (Å)
C1-C2,1.533
C2-C3,1.535
C2-C4,1.532
C2-C5,1.576
C5-C6,1.533
C5-C7,1.509
C7:C8,1.352
C8:O9,1.352
O9:N10,1.405
N10:C11,1.302
C11-C12,1.489
C12-C13,1.557
C13-C14,1.538
C14-S15,1.834
C14-C16,1.506
C16:C17,1.398
C17:C18,1.381
C18:C19,1.396
C19-Cl20,1.731
C19:N21,1.315
N21:C22,1.341
C13-C5,1.598
C22:C16,1.387
C11:C7,1.412
C1-H23,1.091
C1-H24,1.086
C1-H25,1.089
C3-H26,1.089
C3-H27,1.090
C3-H28,1.089
C4-H29,1.089
C4-H30,1.090
C4-H31,1.091
C6-H32,1.087
C6-H33,1.089
C6-H34,1.090
C8-H35,1.076
C12-H36,1.087
C12-H37,1.090
C13-H38,1.096
C14-H39,1.088
S15-H40,1.338
C17-H41,1.082
C18-H42,1.079
C22-H43,1.084

angle,value (degrees)
C1-C2-C3,106.5
C1-C2-C4,109.0
C1-C2-C5,112.8
C3-C2-C4,106.6
C3-C2-C5,109.8
C4-C2-C5,111.9
C2-C5-C6,111.4
C2-C5-C7,109.6
C2-C5-C13,117.4
C6-C5-C7,110.4
C6-C5-C13,109.6
C7-C5-C13,97.7
C5-C7-C8,144.1
C5-C7-C11,112.8

CC(C)(C)[C@@]1(C)c2conc2C[C@H]1[C@H](S)c1ccc(Cl)nc1

bond,length (Å)
C1-C2,1.531
C2-C3,1.530
C2-C4,1.535
C2-C5,1.576
C5-C6,1.532
C5-C7,1.508
C7:C8,1.352
C8:O9,1.352
O9:N10,1.405
N10:C11,1.302
C11-C12,1.489
C12-C13,1.557
C13-C14,1.535
C14-S15,1.845
C14-C16,1.506
C16:C17,1.397
C17:C18,1.382
C18:C19,1.394
C19-Cl20,1.731
C19:N21,1.316
N21:C22,1.339
C13-C5,1.599
C22:C16,1.389
C11:C7,1.412
C1-H23,1.090
C1-H24,1.091
C1-H25,1.089
C3-H26,1.085
C3-H27,1.091
C3-H28,1.089
C4-H29,1.088
C4-H30,1.090
C4-H31,1.089
C6-H32,1.090
C6-H33,1.089
C6-H34,1.088
C8-H35,1.076
C12-H36,1.088
C12-H37,1.089
C13-H38,1.094
C14-H39,1.088
S15-H40,1.338
C17-H41,1.081
C18-H42,1.079
C22-H43,1.084

angle,value (degrees)
C1-C2-C3,108.7
C1-C2-C4,106.7
C1-C2-C5,112.1
C3-C2-C4,106.6
C3-C2-C5,112.6
C4-C2-C5,109.9
C2-C5-C6,111.1
C2-C5-C7,109.4
C2-C5-C13,117.8
C6-C5-C7,110.8
C6-C5-C13,109.5
C7-C5-C13,97.4
C5-C7-C8,144.2
C5-C7-C11,112.7